Tautomeric equilibria, calculated (gas phase, 298.15 K, ±0.4 kcal/mol)

tautomer A,tautomer B,ΔH (A to B) (kcal/mol),ΔG (A to B) (kcal/mol)
C#CCC(N)CC(=O)O,C#CCC(N)C=C(O)O,19.5,19.4